Conformers, calculated (gas phase, atoms numbered as in the SMILES, hydrogens last, machine-learned potential, ±0.4 kJ/mol)

Nc1cccc(O[C@H]2CCCC[C@@]2(C=O)CCO)c1:

| conformer | shape | relative energy (kJ/mol) |
| --- | --- | --- |
| 1 | H20-N1-C2-C3 -156°; C5-C6-O7-C8 3°; C6-O7-C8-C9 79°; C12-C13-C14-O15 -111°; C12-C13-C16-C17 175°; O7 on C8 axial; C14 on C13 axial; C16 on C13 equatorial | 0.00 |
| 2 | H20-N1-C2-C3 -157°; C5-C6-O7-C8 0°; C6-O7-C8-C9 82°; C12-C13-C14-O15 -91°; C12-C13-C16-C17 -177°; O7 on C8 equatorial; C14 on C13 equatorial; C16 on C13 axial | 4.78 |
| 3 | H20-N1-C2-C3 -27°; C5-C6-O7-C8 7°; C6-O7-C8-C9 79°; C12-C13-C14-O15 29°; C12-C13-C16-C17 -173°; O7 on C8 axial; C14 on C13 axial; C16 on C13 equatorial | 7.00 |
| 4 | H20-N1-C2-C3 -27°; C5-C6-O7-C8 3°; C6-O7-C8-C9 79°; C12-C13-C14-O15 15°; C12-C13-C16-C17 -53°; O7 on C8 axial; C14 on C13 axial; C16 on C13 equatorial | 11.70 |
| 5 | H20-N1-C2-C3 -157°; C5-C6-O7-C8 21°; C6-O7-C8-C9 107°; C12-C13-C14-O15 -1°; C12-C13-C16-C17 -64°; O7 on C8 axial; C14 on C13 axial; C16 on C13 equatorial | 15.33 |

[N-]=[N+]=C[C@H]1CCCO1:

| conformer | shape | relative energy (kJ/mol) |
| --- | --- | --- |
| 1 | N2-C3-C4-C5 149° | 0.00 |
| 2 | N2-C3-C4-C5 -40° | 0.60 |
| 3 | N2-C3-C4-C5 -17° | 0.97 |
| 4 | N2-C3-C4-C5 152° | 2.77 |
| 5 | N2-C3-C4-C5 -95° | 4.21 |

NC(=O)N1CCCCC1=O:

| conformer | shape | relative energy (kJ/mol) |
| --- | --- | --- |
| 1 | H11-N1-C2-O3 6°; N1-C2-N4-C5 -177°; hydrogen bond N1-H···O10 1.81 Å | 0.00 |
| 2 | H11-N1-C2-O3 1°; N1-C2-N4-C5 -180°; hydrogen bond N1-H···O10 1.84 Å | 2.82 |

Oc1ccc(C(F)(F)F)cn1:

| conformer | shape | relative energy (kJ/mol) |
| --- | --- | --- |
| 1 | H12-O1-C2-C3 -180°; C4-C5-C6-F7 -168° | 0.00 |
| 2 | H12-O1-C2-C3 0°; C4-C5-C6-F7 -94° | 21.80 |